**Bond lengths and angles, calculated (isolated molecules, atoms numbered as in the SMILES, hydrogens last)**

**NC[C@H](N)C(=O)NCF**

bond: length (Å)
N1-C2: 1.461
C2-C3: 1.528
C3-N4: 1.457
C3-C5: 1.522
C5=O6: 1.215
C5-N7: 1.365
N7-C8: 1.411
C8-F9: 1.391

angle: value (degrees)
N1-C2-C3: 109.5
C2-C3-N4: 108.8
C2-C3-C5: 107.3
N4-C3-C5: 112.5
C3-C5-O6: 121.5
C3-C5-N7: 114.4
O6-C5-N7: 124.0
C5-N7-C8: 121.7
N7-C8-F9: 111.0

**CC(C)C/C=C/C(=O)CC(F)(F)F**

bond: length (Å)
C1-C2: 1.523
C2-C3: 1.523
C2-C4: 1.534
C4-C5: 1.491
C5=C6: 1.338
C6-C7: 1.471
C7=O8: 1.215
C7-C9: 1.525
C9-C10: 1.508
C10-F11: 1.332
C10-F12: 1.339
C10-F13: 1.342

angle: value (degrees)
C1-C2-C3: 110.9
C1-C2-C4: 109.9
C3-C2-C4: 111.2
C2-C4-C5: 112.7
C4-C5-C6: 124.5
C5-C6-C7: 125.3
C6-C7-O8: 120.7
C6-C7-C9: 120.4
O8-C7-C9: 118.9
C7-C9-C10: 112.8
C9-C10-F11: 112.2
C9-C10-F12: 110.6
C9-C10-F13: 112.2
F11-C10-F12: 107.5

**CC(C)C/C=C\C(=O)CC(F)(F)F**

bond: length (Å)
C1-C2: 1.522
C2-C3: 1.523
C2-C4: 1.537
C4-C5: 1.495
C5=C6: 1.344
C6-C7: 1.475
C7=O8: 1.215
C7-C9: 1.526
C9-C10: 1.507
C10-F11: 1.334
C10-F12: 1.337
C10-F13: 1.341

angle: value (degrees)
C1-C2-C3: 111.0
C1-C2-C4: 109.6
C3-C2-C4: 111.5
C2-C4-C5: 112.6
C4-C5-C6: 127.1
C5-C6-C7: 124.7
C6-C7-O8: 124.2
C6-C7-C9: 116.6
O8-C7-C9: 119.2
C7-C9-C10: 112.9
C9-C10-F11: 111.9
C9-C10-F12: 110.8
C9-C10-F13: 112.2
F11-C10-F12: 107.5

**COC(=O)[C@]1(OC)C[C@H](C)SC[C@H]1N(C)C**

bond: length (Å)
C1-O2: 1.432
O2-C3: 1.343
C3=O4: 1.202
C3-C5: 1.532
C5-O6: 1.412
O6-C7: 1.419
C5-C8: 1.536
C8-C9: 1.523
C9-C10: 1.520
C9-S11: 1.815
S11-C12: 1.807
C12-C13: 1.527
C13-N14: 1.463
N14-C15: 1.452
N14-C16: 1.457
C13-C5: 1.542

angle: value (degrees)
C1-O2-C3: 114.1
O2-C3-O4: 123.7
O2-C3-C5: 110.6
O4-C3-C5: 125.7
C3-C5-O6: 110.1
C3-C5-C8: 110.8
C3-C5-C13: 106.5
O6-C5-C8: 111.8
O6-C5-C13: 107.5
C8-C5-C13: 110.0
C5-O6-C7: 116.6
C5-C8-C9: 112.7
C8-C9-C10: 111.2
C8-C9-S11: 111.5

**COC(=O)[C@]1(OC)C[C@@H](C)SC[C@H]1N(C)C**

bond: length (Å)
C1-O2: 1.432
O2-C3: 1.334
C3=O4: 1.206
C3-C5: 1.536
C5-O6: 1.413
O6-C7: 1.417
C5-C8: 1.538
C8-C9: 1.533
C9-C10: 1.524
C9-S11: 1.816
S11-C12: 1.806
C12-C13: 1.525
C13-N14: 1.463
N14-C15: 1.453
N14-C16: 1.457
C13-C5: 1.544

angle: value (degrees)
C1-O2-C3: 114.0
O2-C3-O4: 123.8
O2-C3-C5: 113.8
O4-C3-C5: 122.4
C3-C5-O6: 113.1
C3-C5-C8: 108.8
C3-C5-C13: 103.6
O6-C5-C8: 113.3
O6-C5-C13: 107.6
C8-C5-C13: 110.0
C5-O6-C7: 117.0
C5-C8-C9: 116.4
C8-C9-C10: 115.4
C8-C9-S11: 112.0

**NCCOCOCc1ccncc1**

bond: length (Å)
N1-C2: 1.461
C2-C3: 1.507
C3-O4: 1.423
O4-C5: 1.394
C5-O6: 1.404
O6-C7: 1.421
C7-C8: 1.506
C8:C9: 1.389
C9:C10: 1.391
C10:N11: 1.334
N11:C12: 1.337
C12:C13: 1.388
C13:C8: 1.392

angle: value (degrees)
N1-C2-C3: 109.2
C2-C3-O4: 107.1
C3-O4-C5: 113.3
O4-C5-O6: 113.3
C5-O6-C7: 113.4
O6-C7-C8: 113.0
C7-C8-C9: 121.4
C7-C8-C13: 121.1
C9-C8-C13: 117.6
C8-C9-C10: 119.1
C9-C10-N11: 123.8
C10-N11-C12: 116.6
N11-C12-C13: 123.9
C12-C13-C8: 119.0